Computed isomers of C9H11BN6O4 (isolated molecules, 298.15 K, ±1.3 kJ/mol)

{"isomer": "O=C(N[C@@H]1CCC[C@@H]1B(O)O)c1nnnc2nnoc12", "enthalpy_above_the_lowest_of_these_kj_per_mol": 0.0}
{"isomer": "O=C(N[C@@H]1CCC[C@H]1B(O)O)c1nnnc2nnoc12", "enthalpy_above_the_lowest_of_these_kj_per_mol": 4.6}